Isomers (computed, isolated molecules, 298.15 K, ±0.013 eV)

**C5H7NO3S**

{"isomer": "C[S@](=O)[C@@H]1C=C([N+](=O)[O-])C1", "enthalpy_above_the_lowest_of_these_ev": 0.000}
{"isomer": "C[S@](=O)C1=C[C@H]([N+](=O)[O-])C1", "enthalpy_above_the_lowest_of_these_ev": 0.022}

**C15H23F2NO2S**

{"isomer": "C[C@H]1OCN[C@](CC(=O)[C@H]2C[C@@H]3CC[C@@H]3C2)(C(F)F)[C@@H]1S", "enthalpy_above_the_lowest_of_these_ev": 0.000}
{"isomer": "C[C@H]1OCN[C@](CC(=O)C2C[C@H]3CC[C@@H]3C2)(C(F)F)[C@@H]1S", "enthalpy_above_the_lowest_of_these_ev": 0.882}
{"isomer": "C[C@H]1OCN[C@](CC(=O)C2C[C@@H]3CC[C@H]3C2)(C(F)F)[C@@H]1S", "enthalpy_above_the_lowest_of_these_ev": 0.915}

**C12H12N2**

{"isomer": "N#Cc1ccc(/C=C/C=C/CN)cc1", "enthalpy_above_the_lowest_of_these_ev": 0.000}
{"isomer": "N#Cc1ccc(/C=C/C=C\\CN)cc1", "enthalpy_above_the_lowest_of_these_ev": 0.071}
{"isomer": "N#Cc1ccc(/C=C\\C=C\\CN)cc1", "enthalpy_above_the_lowest_of_these_ev": 0.098}
{"isomer": "N#Cc1ccc(/C=C\\C=C/CN)cc1", "enthalpy_above_the_lowest_of_these_ev": 0.181}